Computed tautomeric equilibria (gas phase, 298.15 K, ±0.6 kcal/mol)

tautomer A: tautomer B | ΔH (A to B) (kcal/mol) | ΔG (A to B) (kcal/mol) | B at equilibrium (%)
C#CCC(O)CC(=O)Cc1cccs1: C#CCC(O)C=C(O)Cc1cccs1 | 8.6 | 8.7 | <1
C#CCC(O)CC(=O)Cc1cccs1: C#CCC(O)CC(O)=Cc1cccs1 | 6.4 | 6.4 | <1